## Computed electron affinities of radicals (gas phase, 298.15 K, ±0.5 kcal/mol)

radical: anion | electron affinity (kcal/mol)
[C]#CC=C(C#CC)C1CC1: [C-]#CC=C(C#CC)C1CC1 | 69.3
[C]#CC=C(c1ccc(F)cc1)C1CC1: [C-]#CC=C(c1ccc(F)cc1)C1CC1 | 74.6
[C]#CCC(=CCC(C)=O)C1CC1: [C-]#CCC(=CCC(C)=O)C1CC1 | 76.5
C#CCC(=C[CH]C(C)=O)C1CC1: C#CCC(=C[CH-]C(C)=O)C1CC1 | 43.7
C#CCC(=CCC([CH2])=O)C1CC1: C#CCC(=CCC([CH2-])=O)C1CC1 | 48.2
[C]#CCC(=CSC)C1CC1: [C-]#CCC(=CSC)C1CC1 | 71.8